## Calculated geometry (gas phase, Å, at the energy minimum)

25
C9H12O4
H -2.734 -0.624 0.555
C 0.268 0.175 -1.099
O -0.030 2.558 0.436
H 1.006 -1.428 0.099
H 1.865 3.343 1.410
O 2.173 2.643 0.821
C 1.081 2.151 0.211
O -0.146 -1.762 -2.356
H -0.540 -0.718 3.265
C 1.434 1.086 -0.790
H 2.298 0.527 -0.432
C -0.064 -0.944 2.321
H -1.778 -1.748 -1.096
H -2.402 0.136 2.110
H 1.746 1.596 -1.705
C 0.437 -0.543 -2.426
O 0.987 -0.144 -3.410
H -1.957 0.958 0.618
H -0.642 0.777 -1.188
C 0.032 -0.988 -0.133
H 0.914 -1.404 2.352
C -2.015 -0.015 1.105
C -0.663 -0.664 1.160
H -0.560 -3.004 -0.779
C -0.710 -1.963 -1.048
SMILES: C=C(C)[C@H]1COC(=O)[C@@H]1CC(=O)O

14
C3H7NO2S
C 0.395 1.228 1.570
H -0.791 1.033 -1.180
H -0.485 0.790 2.033
H -1.036 -1.096 -2.561
O 1.992 0.852 -0.443
O 1.153 -1.135 0.806
H 0.184 2.214 1.167
H -1.185 -1.446 0.334
C -0.466 0.079 -0.789
C -0.591 -1.163 -1.580
H 1.216 1.276 2.281
H 0.171 -1.915 -1.439
N -1.502 -0.897 -0.461
S 0.944 0.179 0.262
SMILES: CS(=O)(=O)[C@H]1CN1

15
C3H7BrN2O2
H -1.709 -0.909 -0.412
C -0.532 -2.375 -1.315
N 0.187 2.740 1.505
O -0.255 0.752 0.305
O 1.391 -0.512 -0.594
H -0.299 2.414 2.326
H 1.458 1.116 1.406
C 0.773 1.679 0.780
H 0.428 -2.382 -1.813
N -0.809 -1.084 -0.824
C 0.225 -0.296 -0.375
Br -0.381 -3.740 0.113
H -1.329 -2.735 -1.950
H 1.303 2.053 -0.091
H -0.450 3.280 0.939
SMILES: NCOC(=O)NCBr

11
C3H4BrNO2
H -0.528 -2.398 1.954
H -0.469 0.223 -1.817
H 1.811 -0.053 1.130
H -1.164 1.359 -0.645
N 0.877 0.936 -0.366
O 0.206 -1.790 1.802
C -0.170 -0.958 0.818
O -1.237 -1.011 0.263
Br 0.030 2.565 -2.450
C 0.917 0.030 0.521
C -0.274 1.099 -1.208
SMILES: O=C(O)/C=N\CBr

21
C8H8O5
H 0.053 0.092 -2.658
C -0.158 1.168 -0.823
O -2.255 1.280 0.119
H -3.187 1.101 3.158
C 1.269 -1.372 -0.026
H 0.568 -1.137 0.757
O 0.160 2.099 -0.153
C -2.008 0.901 1.419
C 1.389 -0.722 -1.208
C 0.682 0.432 -1.835
C 2.253 -2.415 -0.051
H 1.407 1.145 -2.221
H 3.683 -2.858 -1.708
O -1.209 0.077 1.737
H 2.458 -3.137 0.718
O -1.401 0.576 -0.787
O 2.371 -1.279 -1.969
C 2.885 -2.312 -1.243
H -2.308 2.559 2.676
H -3.761 2.088 1.784
C -2.891 1.714 2.314
SMILES: CC(=O)OOC(=O)Cc1ccco1

32
C9H20O2Si
H 2.436 -2.135 -1.201
H -2.022 -0.524 -1.358
C 1.191 0.168 -0.587
H 0.928 -2.681 1.392
H -3.191 1.832 2.009
H -2.947 3.682 -1.142
C 3.559 -2.649 0.552
H -2.991 2.339 -2.285
H 3.195 -0.061 -0.011
C -3.122 2.610 -1.237
H 0.188 -2.364 -0.185
Si -1.971 1.633 -0.138
H 4.477 -2.159 0.226
C 2.334 -2.041 -0.118
H -4.163 2.420 -0.972
H -0.056 1.964 -1.725
C 2.245 -0.556 0.211
H -1.462 1.616 2.280
C -2.200 2.114 1.650
C -2.241 -0.200 -0.341
H -1.597 -0.764 0.334
H 3.641 -3.710 0.320
H 1.129 -3.830 0.070
H 2.053 -0.401 1.274
H 3.492 -2.549 1.637
H -3.274 -0.460 -0.107
O 0.790 -0.172 -1.673
H -2.089 3.190 1.790
C -0.205 2.080 -0.651
O 0.772 1.270 0.053
C 1.067 -2.770 0.312
H 0.032 3.108 -0.377
SMILES: CC(C)CC(=O)OC[Si](C)(C)C